## Reaction enthalpies from bond strengths (calculated, isolated molecules, 298.15 K, bond dissociation enthalpies in kJ/mol, from a machine-learned potential, ±2 kJ/mol)

C=CC(C)C=O + hydrogen chloride (Cl) → chloromethane (CCl) + C=CCC=O; broken C-C in C=CC(C)C=O 291, Cl-H in hydrogen chloride (Cl) 431; formed C-Cl in chloromethane (CCl) 350, C-H in C=CCC=O 334; ΔH 722 - 684 = 38 kJ/mol

C=CC(C=O)CCO + ammonia (N) → C=CC(C=O)CN + methanol (CO); broken C-C in C=CC(C=O)CCO 367, N-H in ammonia (N) 449; formed C-N in C=CC(C=O)CN 364, C-H in methanol (CO) 402; ΔH 816 - 766 = 50 kJ/mol

C=CCC(C=O)C(=C)C + ammonia (N) → C=CCC(N)C=O + propene (C=CC); broken C-C in C=CCC(C=O)C(=C)C 371, N-H in ammonia (N) 449; formed C-N in C=CCC(N)C=O 324, C-H in propene (C=CC) 450; ΔH 820 - 774 = 46 kJ/mol

CC#CC(C)C=O + water (O) → CC#CC(C)C(=O)O + hydrogen ([H][H]); broken C-H in CC#CC(C)C=O 379, O-H in water (O) 496; formed C-O in CC#CC(C)C(=O)O 455, H-H in hydrogen ([H][H]) 435; ΔH 875 - 890 = -15 kJ/mol

CC#CC(C=O)CBr + methane (C) → CC(C=O)CBr + propyne (C#CC); broken C-C in CC#CC(C=O)CBr 471, C-H in methane (C) 438; formed C-C in CC(C=O)CBr 335, C-H in propyne (C#CC) 558; ΔH 909 - 893 = 16 kJ/mol